Heats of reaction (computed, gas phase, 298.15 K, ±2 kJ/mol):

{"reaction": "CS(=O)(=O)C=CCBr + O (water) -> CS(=O)(=O)CC(O)CBr", "type": "addition of water to the C=C bond", "reaction_enthalpy_kj_per_mol": -65.4}
{"reaction": "CS(=O)(=O)C=CCBr + C (methane) -> CBr (bromomethane) + CC=CS(C)(=O)=O", "type": "exchange of groups with methane", "reaction_enthalpy_kj_per_mol": 6.6}
{"reaction": "NCC#CCO + C (methane) -> C#CCO (hydroxymethylacetylene) + CCN (ethylamine)", "type": "exchange of groups with methane", "reaction_enthalpy_kj_per_mol": 23.9}
{"reaction": "NCC#CCO -> NCC#CC=O + [H][H] (hydrogen)", "type": "loss of hydrogen from the alcohol", "reaction_enthalpy_kj_per_mol": 75.2}
{"reaction": "C=CC1COC(C=O)C1 + C=CC=C (1,3-butadiene) -> O=CC1CC(C2CC=CCC2)CO1", "type": "Diels-Alder reaction with 1,3-butadiene", "reaction_enthalpy_kj_per_mol": -166.1}
{"reaction": "C=CC1COC(C=O)C1 + O (water) -> O=CC1CC(CCO)CO1", "type": "addition of water to the C=C bond", "reaction_enthalpy_kj_per_mol": -35.5}